**Reaction thermochemistry (computed, isolated molecules, 298.15 K, machine-learned potential, ±0.6 kcal/mol)**

reaction	ΔH (kcal/mol)
CC(=O)C1COC(CN)C1 + ClCl ⇌ CC(=O)C1(Cl)COC(CN)C1 + Cl	-28.5
CC(=O)C1COC(CN)C1 + C ⇌ CC + NCC1CC(C=O)CO1	9.7
CC(=O)C1COC(CO)C1 + ClCl ⇌ CC(=O)C1CC(CO)OC1Cl + Cl	-34.2
CC(=O)C1COC(CO)C1 + C ⇌ CC + O=CC1COC(CO)C1	8.8
CC(=O)C1COC(Cl)C1 + C ⇌ CC1COC(Cl)C1 + CC=O	8.3
CC(=O)C1COC(Cl)C1 + C ⇌ CC + O=CC1COC(Cl)C1	10.3